**Bond lengths and angles, calculated (isolated molecules, atoms numbered as in the SMILES, hydrogens last)**

CC(=O)OCOC(=S)CC1CCC1:

| bond | length (Å) |
| --- | --- |
| C1-C2 | 1.497 |
| C2=O3 | 1.200 |
| C2-O4 | 1.362 |
| O4-C5 | 1.409 |
| C5-O6 | 1.413 |
| O6-C7 | 1.347 |
| C7=S8 | 1.626 |
| C7-C9 | 1.498 |
| C9-C10 | 1.523 |
| C10-C11 | 1.544 |
| C11-C12 | 1.545 |
| C12-C13 | 1.545 |
| C13-C10 | 1.545 |

| angle | value (degrees) |
| --- | --- |
| C1-C2-O3 | 126.4 |
| C1-C2-O4 | 110.2 |
| O3-C2-O4 | 123.4 |
| C2-O4-C5 | 115.5 |
| O4-C5-O6 | 110.5 |
| C5-O6-C7 | 118.9 |
| O6-C7-S8 | 125.9 |
| O6-C7-C9 | 109.0 |
| S8-C7-C9 | 125.1 |
| C7-C9-C10 | 110.2 |
| C9-C10-C11 | 118.4 |
| C9-C10-C13 | 118.5 |
| C11-C10-C13 | 88.1 |
| C10-C11-C12 | 88.0 |

CC(=O)OCOC(=S)CCO:

| bond | length (Å) |
| --- | --- |
| C1-C2 | 1.494 |
| C2=O3 | 1.203 |
| C2-O4 | 1.358 |
| O4-C5 | 1.404 |
| C5-O6 | 1.420 |
| O6-C7 | 1.337 |
| C7=S8 | 1.631 |
| C7-C9 | 1.496 |
| C9-C10 | 1.536 |
| C10-O11 | 1.407 |

| angle | value (degrees) |
| --- | --- |
| C1-C2-O3 | 126.1 |
| C1-C2-O4 | 111.0 |
| O3-C2-O4 | 122.9 |
| C2-O4-C5 | 114.7 |
| O4-C5-O6 | 106.1 |
| C5-O6-C7 | 117.8 |
| O6-C7-S8 | 124.7 |
| O6-C7-C9 | 110.1 |
| S8-C7-C9 | 125.1 |
| C7-C9-C10 | 110.4 |
| C9-C10-O11 | 113.6 |

CC(=O)OCOC(=S)CP(C)C:

| bond | length (Å) |
| --- | --- |
| C1-C2 | 1.495 |
| C2=O3 | 1.199 |
| C2-O4 | 1.364 |
| O4-C5 | 1.400 |
| C5-O6 | 1.424 |
| O6-C7 | 1.338 |
| C7=S8 | 1.636 |
| C7-C9 | 1.486 |
| C9-P10 | 1.871 |
| P10-C11 | 1.832 |
| P10-C12 | 1.833 |

| angle | value (degrees) |
| --- | --- |
| C1-C2-O3 | 126.4 |
| C1-C2-O4 | 110.4 |
| O3-C2-O4 | 123.2 |
| C2-O4-C5 | 115.3 |
| O4-C5-O6 | 106.1 |
| C5-O6-C7 | 117.2 |
| O6-C7-S8 | 124.3 |
| O6-C7-C9 | 110.7 |
| S8-C7-C9 | 125.0 |
| C7-C9-P10 | 115.8 |
| C9-P10-C11 | 101.9 |
| C9-P10-C12 | 102.0 |
| C11-P10-C12 | 99.8 |

CC(=O)OCOC(=S)Cc1ccc(F)cc1:

| bond | length (Å) |
| --- | --- |
| C1-C2 | 1.494 |
| C2=O3 | 1.200 |
| C2-O4 | 1.364 |
| O4-C5 | 1.407 |
| C5-O6 | 1.415 |
| O6-C7 | 1.346 |
| C7=S8 | 1.623 |
| C7-C9 | 1.505 |
| C9-C10 | 1.512 |
| C10:C11 | 1.395 |
| C11:C12 | 1.390 |
| C12:C13 | 1.383 |
| C13-F14 | 1.344 |
| C13:C15 | 1.383 |
| C15:C16 | 1.390 |
| C16:C10 | 1.393 |

| angle | value (degrees) |
| --- | --- |
| C1-C2-O3 | 126.4 |
| C1-C2-O4 | 110.4 |
| O3-C2-O4 | 123.2 |
| C2-O4-C5 | 115.2 |
| O4-C5-O6 | 109.4 |
| C5-O6-C7 | 118.7 |
| O6-C7-S8 | 126.5 |
| O6-C7-C9 | 108.5 |
| S8-C7-C9 | 124.9 |
| C7-C9-C10 | 107.9 |
| C9-C10-C11 | 120.8 |
| C9-C10-C16 | 120.0 |
| C11-C10-C16 | 119.1 |
| C10-C11-C12 | 120.8 |

CC(=S)OCB(O)O:

| bond | length (Å) |
| --- | --- |
| C1-C2 | 1.497 |
| C2=S3 | 1.627 |
| C2-O4 | 1.336 |
| O4-C5 | 1.442 |
| C5-B6 | 1.580 |
| B6-O7 | 1.358 |
| B6-O8 | 1.356 |

| angle | value (degrees) |
| --- | --- |
| C1-C2-S3 | 125.1 |
| C1-C2-O4 | 109.7 |
| S3-C2-O4 | 125.2 |
| C2-O4-C5 | 118.8 |
| O4-C5-B6 | 107.7 |
| C5-B6-O7 | 122.1 |
| C5-B6-O8 | 117.6 |
| O7-B6-O8 | 120.3 |

CC(=S)OCBr:

| bond | length (Å) |
| --- | --- |
| C1-C2 | 1.494 |
| C2=S3 | 1.622 |
| C2-O4 | 1.352 |
| O4-C5 | 1.399 |
| C5-Br6 | 1.941 |

| angle | value (degrees) |
| --- | --- |
| C1-C2-S3 | 125.8 |
| C1-C2-O4 | 108.8 |
| S3-C2-O4 | 125.3 |
| C2-O4-C5 | 118.9 |
| O4-C5-Br6 | 111.4 |